**Bonds broken and formed (computed, isolated molecules, 298.15 K, bond dissociation enthalpies in kcal/mol, ±0.5 kcal/mol)**

CC(O)C(O)c1ccc(F)cc1 + [H][H] -> OCc1ccc(F)cc1 + CCO; broken C-C in CC(O)C(O)c1ccc(F)cc1 74.5, H-H in [H][H] 104.1; formed C-H in OCc1ccc(F)cc1 82.8, C-H in CCO 94.7; ΔH 178.6 - 177.5 = 1.1 kcal/mol

CCC(O)C(O)COC + [H][H] -> CCCO + COCCO; broken C-C in CCC(O)C(O)COC 85.4, H-H in [H][H] 104.1; formed C-H in CCCO 95.1, C-H in COCCO 95.1; ΔH 189.5 - 190.2 = -0.7 kcal/mol

CCC(O)C(O)Cc1ccc(OC)cc1 + N -> CCN + COc1ccc(CC(O)CO)cc1; broken C-C in CCC(O)C(O)Cc1ccc(OC)cc1 86.2, N-H in N 107.2; formed C-N in CCN 85.1, C-H in COc1ccc(CC(O)CO)cc1 95.3; ΔH 193.4 - 180.4 = 13.0 kcal/mol